Calculated bond dissociation enthalpies (gas phase, 298.15 K, machine-learned potential, ±0.5 kcal/mol)

CSCS(=O)(=O)NCC=O:

{"bond": "C-S", "radicals_formed": "[CH3] (methyl radical) + O=CCNS(=O)(=O)C[S]", "bond_dissociation_enthalpy_kcal_per_mol": 74.4}
{"bond": "C-S", "radicals_formed": "C[S] + [CH2]S(=O)(=O)NCC=O", "bond_dissociation_enthalpy_kcal_per_mol": 74.2}
{"bond": "C-S", "radicals_formed": "[CH2]SC + O=CCN[S](=O)=O", "bond_dissociation_enthalpy_kcal_per_mol": 66.0}
{"bond": "N-S", "radicals_formed": "CSC[S](=O)=O + [NH]CC=O", "bond_dissociation_enthalpy_kcal_per_mol": 73.4}
{"bond": "C-N", "radicals_formed": "CSCS([NH])(=O)=O + [CH2]C=O", "bond_dissociation_enthalpy_kcal_per_mol": 82.9}
{"bond": "C-C", "radicals_formed": "[CH2]NS(=O)(=O)CSC + [CH]=O (formyl radical)", "bond_dissociation_enthalpy_kcal_per_mol": 76.7}
{"bond": "C-H", "radicals_formed": "[CH2]SCS(=O)(=O)NCC=O + [H] (hydrogen atom)", "bond_dissociation_enthalpy_kcal_per_mol": 94.5}
{"bond": "C-H", "radicals_formed": "CS[CH]S(=O)(=O)NCC=O + [H] (hydrogen atom)", "bond_dissociation_enthalpy_kcal_per_mol": 90.6}
{"bond": "N-H", "radicals_formed": "CSCS(=O)(=O)[N]CC=O + [H] (hydrogen atom)", "bond_dissociation_enthalpy_kcal_per_mol": 102.7}
{"bond": "C-H", "radicals_formed": "CSCS(=O)(=O)N[CH]C=O + [H] (hydrogen atom)", "bond_dissociation_enthalpy_kcal_per_mol": 80.6}
{"bond": "C-H", "radicals_formed": "CSCS(=O)(=O)NC[C]=O + [H] (hydrogen atom)", "bond_dissociation_enthalpy_kcal_per_mol": 88.7}

CSCS(=O)(=O)NCCN:

{"bond": "C-S", "radicals_formed": "[CH3] (methyl radical) + NCCNS(=O)(=O)C[S]", "bond_dissociation_enthalpy_kcal_per_mol": 75.2}
{"bond": "C-S", "radicals_formed": "C[S] + [CH2]S(=O)(=O)NCCN", "bond_dissociation_enthalpy_kcal_per_mol": 74.6}
{"bond": "C-S", "radicals_formed": "[CH2]SC + NCCN[S](=O)=O", "bond_dissociation_enthalpy_kcal_per_mol": 65.5}
{"bond": "N-S", "radicals_formed": "CSC[S](=O)=O + [NH]CCN", "bond_dissociation_enthalpy_kcal_per_mol": 75.0}
{"bond": "C-N", "radicals_formed": "CSCS([NH])(=O)=O + [CH2]CN", "bond_dissociation_enthalpy_kcal_per_mol": 93.2}
{"bond": "C-C", "radicals_formed": "[CH2]NS(=O)(=O)CSC + [CH2]N", "bond_dissociation_enthalpy_kcal_per_mol": 78.7}
{"bond": "C-N", "radicals_formed": "[CH2]CNS(=O)(=O)CSC + [NH2] (amino radical)", "bond_dissociation_enthalpy_kcal_per_mol": 87.0}
{"bond": "C-H", "radicals_formed": "[CH2]SCS(=O)(=O)NCCN + [H] (hydrogen atom)", "bond_dissociation_enthalpy_kcal_per_mol": 95.7}
{"bond": "C-H", "radicals_formed": "CS[CH]S(=O)(=O)NCCN + [H] (hydrogen atom)", "bond_dissociation_enthalpy_kcal_per_mol": 93.2}
{"bond": "N-H", "radicals_formed": "CSCS(=O)(=O)[N]CCN + [H] (hydrogen atom)", "bond_dissociation_enthalpy_kcal_per_mol": 100.7}
{"bond": "C-H", "radicals_formed": "CSCS(=O)(=O)N[CH]CN + [H] (hydrogen atom)", "bond_dissociation_enthalpy_kcal_per_mol": 93.4}
{"bond": "C-H", "radicals_formed": "CSCS(=O)(=O)NC[CH]N + [H] (hydrogen atom)", "bond_dissociation_enthalpy_kcal_per_mol": 91.3}
{"bond": "N-H", "radicals_formed": "CSCS(=O)(=O)NCC[NH] + [H] (hydrogen atom)", "bond_dissociation_enthalpy_kcal_per_mol": 99.4}

CSCS(=O)(=O)NCCO:

{"bond": "C-S", "radicals_formed": "[CH3] (methyl radical) + O=S(=O)(C[S])NCCO", "bond_dissociation_enthalpy_kcal_per_mol": 76.1}
{"bond": "C-S", "radicals_formed": "C[S] + [CH2]S(=O)(=O)NCCO", "bond_dissociation_enthalpy_kcal_per_mol": 75.8}
{"bond": "C-S", "radicals_formed": "[CH2]SC + O=[S](=O)NCCO", "bond_dissociation_enthalpy_kcal_per_mol": 67.0}
{"bond": "N-S", "radicals_formed": "CSC[S](=O)=O + [NH]CCO", "bond_dissociation_enthalpy_kcal_per_mol": 74.7}
{"bond": "C-N", "radicals_formed": "CSCS([NH])(=O)=O + [CH2]CO", "bond_dissociation_enthalpy_kcal_per_mol": 93.4}
{"bond": "C-C", "radicals_formed": "[CH2]NS(=O)(=O)CSC + [CH2]O", "bond_dissociation_enthalpy_kcal_per_mol": 83.3}
{"bond": "C-O", "radicals_formed": "[CH2]CNS(=O)(=O)CSC + [OH] (hydroxyl radical)", "bond_dissociation_enthalpy_kcal_per_mol": 95.9}
{"bond": "C-H", "radicals_formed": "[CH2]SCS(=O)(=O)NCCO + [H] (hydrogen atom)", "bond_dissociation_enthalpy_kcal_per_mol": 95.5}
{"bond": "C-H", "radicals_formed": "CS[CH]S(=O)(=O)NCCO + [H] (hydrogen atom)", "bond_dissociation_enthalpy_kcal_per_mol": 93.8}
{"bond": "N-H", "radicals_formed": "CSCS(=O)(=O)[N]CCO + [H] (hydrogen atom)", "bond_dissociation_enthalpy_kcal_per_mol": 101.1}
{"bond": "C-H", "radicals_formed": "CSCS(=O)(=O)N[CH]CO + [H] (hydrogen atom)", "bond_dissociation_enthalpy_kcal_per_mol": 97.1}
{"bond": "C-H", "radicals_formed": "CSCS(=O)(=O)NC[CH]O + [H] (hydrogen atom)", "bond_dissociation_enthalpy_kcal_per_mol": 94.4}
{"bond": "O-H", "radicals_formed": "CSCS(=O)(=O)NCC[O] + [H] (hydrogen atom)", "bond_dissociation_enthalpy_kcal_per_mol": 107.3}

CSCS(=O)(=O)NCCc1ccccc1:

{"bond": "C-S", "radicals_formed": "[CH3] (methyl radical) + O=S(=O)(C[S])NCCc1ccccc1", "bond_dissociation_enthalpy_kcal_per_mol": 76.0}
{"bond": "C-S", "radicals_formed": "C[S] + [CH2]S(=O)(=O)NCCc1ccccc1", "bond_dissociation_enthalpy_kcal_per_mol": 76.1}
{"bond": "C-S", "radicals_formed": "[CH2]SC + O=[S](=O)NCCc1ccccc1", "bond_dissociation_enthalpy_kcal_per_mol": 67.3}
{"bond": "N-S", "radicals_formed": "CSC[S](=O)=O + [NH]CCc1ccccc1", "bond_dissociation_enthalpy_kcal_per_mol": 76.7}
{"bond": "C-N", "radicals_formed": "CSCS([NH])(=O)=O + [CH2]Cc1ccccc1", "bond_dissociation_enthalpy_kcal_per_mol": 94.0}
{"bond": "C-C", "radicals_formed": "[CH2]NS(=O)(=O)CSC + [CH2]c1ccccc1 (benzyl radical)", "bond_dissociation_enthalpy_kcal_per_mol": 74.4}
{"bond": "C-C", "radicals_formed": "[CH2]CNS(=O)(=O)CSC + [c]1ccccc1 (phenyl radical)", "bond_dissociation_enthalpy_kcal_per_mol": 104.7}
{"bond": "C-H", "radicals_formed": "[CH2]SCS(=O)(=O)NCCc1ccccc1 + [H] (hydrogen atom)", "bond_dissociation_enthalpy_kcal_per_mol": 95.7}
{"bond": "C-H", "radicals_formed": "CS[CH]S(=O)(=O)NCCc1ccccc1 + [H] (hydrogen atom)", "bond_dissociation_enthalpy_kcal_per_mol": 93.5}
{"bond": "N-H", "radicals_formed": "CSCS(=O)(=O)[N]CCc1ccccc1 + [H] (hydrogen atom)", "bond_dissociation_enthalpy_kcal_per_mol": 102.9}
{"bond": "C-H", "radicals_formed": "CSCS(=O)(=O)N[CH]Cc1ccccc1 + [H] (hydrogen atom)", "bond_dissociation_enthalpy_kcal_per_mol": 95.9}
{"bond": "C-H", "radicals_formed": "CSCS(=O)(=O)NC[CH]c1ccccc1 + [H] (hydrogen atom)", "bond_dissociation_enthalpy_kcal_per_mol": 88.5}
{"bond": "C-H", "radicals_formed": "CSCS(=O)(=O)NCCc1[c]cccc1 + [H] (hydrogen atom)", "bond_dissociation_enthalpy_kcal_per_mol": 113.0}
{"bond": "C-H", "radicals_formed": "CSCS(=O)(=O)NCCc1c[c]ccc1 + [H] (hydrogen atom)", "bond_dissociation_enthalpy_kcal_per_mol": 112.8}
{"bond": "C-H", "radicals_formed": "CSCS(=O)(=O)NCCc1cc[c]cc1 + [H] (hydrogen atom)", "bond_dissociation_enthalpy_kcal_per_mol": 113.1}